Reaction energies (computed, gas phase, 298.15 K, ±2 kJ/mol)

| reaction | type | ΔH (kJ/mol) | ΔG (kJ/mol) | log10 K |
| --- | --- | --- | --- | --- |
| FN1CCC(Br)C1 + ClCl = FN1CC(Br)CC1Cl + Cl | chlorination of a saturated carbon | -117.2 | -114.2 | 20.0 |
| FN1CCC(Br)C1 = FN1CC=CC1 + Br | loss of hydrogen bromide | 79.6 | 34.6 | -6.1 |
| FN1CCC(Br)C1 + N = NC1CCN(F)C1 + Br | exchange of bromine for amino | 16.3 | 18.8 | -3.3 |
| FN1CCC(Br)C1 + ClCl = FN1CCC(Br)C1Cl + Cl | chlorination of a saturated carbon | -110.0 | -106.6 | 18.7 |
| FN1CCC(Br)C1 = FN1C=CCC1 + Br | loss of hydrogen bromide | 66.1 | 21.3 | -3.7 |
| FN1CCC(Br)C1 + Cl = FN1CCC(Cl)C1 + Br | exchange of bromine for chlorine | 7.2 | 7.1 | -1.3 |